**Calculated geometry (isolated molecules, Å, at the energy minimum)**

C=CC[C@H]1C=C[C@H](CF)C=C1, C10H13F:

Rotational constants (GHz): 3.274, 0.495, 0.452

24
C10H13F
C 0.0835 1.4549 -3.5603
C -0.4211 1.8665 -2.3984
C -1.1383 0.9881 -1.4235
C -0.4167 0.8882 -0.0624
C -1.2898 0.1952 0.9392
C -0.9471 -0.9115 1.5980
C 0.3819 -1.5872 1.4461
C 1.1043 -1.6730 2.7820
F 0.3658 -2.4430 3.6710
C 1.2626 -0.8929 0.4506
C 0.9139 0.2138 -0.2060
H 0.5957 2.1351 -4.2254
H -0.0095 0.4238 -3.8757
H -0.3050 2.9076 -2.1120
H -1.2572 -0.0154 -1.8362
H -2.1400 1.3882 -1.2429
H -0.2486 1.9179 0.2785
H -2.2676 0.6316 1.1095
H -1.6397 -1.3569 2.3006
H 0.2222 -2.6220 1.1216
H 2.0796 -2.1468 2.6681
H 1.2260 -0.6824 3.2200
H 2.2381 -1.3310 0.2717
H 1.6069 0.6513 -0.9141

COC(=O)c1cccc(C(C)=O)n1, C9H9NO3:

Rotational constants (GHz): 1.411, 0.521, 0.382

22
C9H9NO3
C 0.1716 3.3335 1.7863
O 0.1330 2.0374 1.1774
C -0.3863 2.0303 -0.0473
O -0.7983 3.0120 -0.6169
C -0.4118 0.6654 -0.6660
C -0.9434 0.5409 -1.9462
C -0.9690 -0.7181 -2.5315
C -0.4667 -1.7946 -1.8177
C 0.0448 -1.5636 -0.5413
C 0.6004 -2.7108 0.2573
C 1.1406 -2.4026 1.6224
O 0.5962 -3.8290 -0.2136
N 0.0762 -0.3599 0.0323
H -0.8342 3.7329 1.8850
H 0.6235 3.1812 2.7590
H 0.7679 4.0141 1.1847
H -1.3181 1.4197 -2.4477
H -1.3741 -0.8532 -3.5237
H -0.4554 -2.7993 -2.2121
H 1.5115 -3.3181 2.0710
H 1.9319 -1.6585 1.5502
H 0.3597 -1.9597 2.2384

Cc1cnnnc1/N=C\C1CCCCCC1, C12H18N4:

Rotational constants (GHz): 0.899, 0.331, 0.294

34
C12H18N4
C -0.3207 2.2764 3.4896
C -1.2706 1.3302 2.8336
C -2.6243 1.5553 2.7134
N -3.4693 0.6969 2.1245
N -3.0015 -0.4302 1.6356
N -1.7124 -0.7305 1.7017
C -0.8544 0.1204 2.2749
N 0.4756 -0.2759 2.3921
C 1.1604 -0.5586 1.3541
C 0.7624 -0.4530 -0.0870
C 1.7982 0.4065 -0.8222
C 1.7547 0.3150 -2.3495
C 0.3551 0.2144 -2.9617
C -0.1502 -1.2247 -3.0637
C -0.4992 -1.9087 -1.7459
C 0.5847 -1.8689 -0.6701
H -0.8565 3.0994 3.9574
H 0.2687 1.7537 4.2414
H 0.3806 2.6860 2.7627
H -3.0814 2.4574 3.0996
H 2.1712 -0.9223 1.5416
H -0.2087 0.0392 -0.1397
H 2.8010 0.1299 -0.4831
H 1.6487 1.4453 -0.5173
H 2.2715 1.1890 -2.7488
H 2.3326 -0.5514 -2.6800
H 0.3848 0.6317 -3.9693
H -0.3538 0.8292 -2.3991
H -1.0348 -1.2494 -3.7033
H 0.6173 -1.8111 -3.5783
H -1.4016 -1.4593 -1.3225
H -0.7481 -2.9507 -1.9556
H 0.2818 -2.5418 0.1333
H 1.5378 -2.2395 -1.0583

FC(F)(F)O[C@@H]1CCC[C@]1(Cl)OC(F)(F)F, C7H7ClF6O2:

Rotational constants (GHz): 0.641, 0.368, 0.291

23
C7H7ClF6O2
F -2.0271 1.4308 2.0512
C -2.3835 0.3361 1.3765
F -3.3701 0.7043 0.5471
F -2.8637 -0.5469 2.2303
O -1.3584 -0.2257 0.7226
C -0.7614 0.5932 -0.3005
C -1.0216 -0.0358 -1.6642
C 0.1301 -1.0497 -1.8856
C 1.0354 -0.9469 -0.6480
C 0.7518 0.4524 -0.1218
Cl 1.4992 1.6743 -1.2125
O 1.0848 0.7538 1.2068
C 2.2377 0.2767 1.7293
F 2.1604 -1.0237 2.0149
F 3.2809 0.4386 0.9202
F 2.4621 0.9304 2.8511
H -1.0873 1.6243 -0.1959
H -1.0172 0.7332 -2.4322
H -2.0022 -0.5034 -1.6605
H -0.2412 -2.0642 -2.0029
H 0.6861 -0.7951 -2.7844
H 0.7170 -1.6505 0.1194
H 2.0882 -1.1063 -0.8609

O=S(=O)(C/C=C\c1cnncn1)c1nnno1, C7H6N6O3S:

Rotational constants (GHz): 0.778, 0.359, 0.295

23
C7H6N6O3S
O -0.0886 -2.0904 2.8401
S -0.8712 -1.9282 1.6632
O -1.9808 -2.7679 1.3654
C -1.3832 -0.2290 1.5272
C -0.2811 0.7150 1.8757
C 0.4473 1.4539 1.0274
C 0.3548 1.5040 -0.4320
C 0.9514 2.5637 -1.1316
N 0.9001 2.6657 -2.4502
N 0.2607 1.7150 -3.1341
C -0.2820 0.7174 -2.4448
N -0.2717 0.5513 -1.1183
C 0.2531 -2.0758 0.2749
N 1.5039 -1.7465 0.2630
N 1.8831 -2.0061 -1.0402
N 0.9385 -2.4507 -1.7256
O -0.2020 -2.5252 -0.8784
H -2.1944 -0.1804 2.2568
H -1.7760 -0.1039 0.5224
H -0.0560 0.7940 2.9304
H 1.1898 2.1148 1.4560
H 1.4826 3.3514 -0.6150
H -0.7785 -0.0422 -3.0323

CC(C)(C)Cc1ccc[nH]1, C9H15N:

Rotational constants (GHz): 2.874, 0.815, 0.757

25
C9H15N
C -0.1960 1.6281 1.1039
C 0.8247 0.5258 0.8390
C 2.2171 1.0210 1.2215
C 0.4771 -0.7022 1.6757
C 0.8451 0.1695 -0.6624
C -0.4239 -0.3815 -1.2186
C -1.5090 0.2404 -1.7932
C -2.4643 -0.7604 -2.1226
C -1.9350 -1.9676 -1.7422
N -0.7008 -1.7256 -1.1978
H -1.2018 1.3021 0.8407
H -0.1891 1.9054 2.1590
H 0.0361 2.5200 0.5190
H 2.9674 0.2465 1.0533
H 2.2506 1.3008 2.2751
H 2.4951 1.8951 0.6307
H 0.5002 -0.4561 2.7381
H 1.1955 -1.5078 1.5049
H -0.5203 -1.0712 1.4371
H 1.6553 -0.5464 -0.8352
H 1.1041 1.0701 -1.2232
H -1.5974 1.3004 -1.9603
H -3.4220 -0.6144 -2.5903
H -2.3250 -2.9662 -1.8196
H -0.0838 -2.4259 -0.8323